## Bond dissociation enthalpies, computed (gas phase, 298.15 K, from a machine-learned potential, ±1.9 kJ/mol)

### Oc1cccc(C(F)(F)F)c1O

bond: radicals formed | bond dissociation enthalpy (kJ/mol)
C-O: hydroxyl radical, [OH] + Oc1[c]cccc1C(F)(F)F | 476
C-C: Oc1[c]cccc1O + F[C](F)F | 461
C-F: Oc1cccc([C](F)F)c1O + fluorine atom, [F] | 498
C-O: Oc1[c]c(C(F)(F)F)ccc1 + hydroxyl radical, [OH] | 474
O-H: [O]c1cccc(C(F)(F)F)c1O + hydrogen atom, [H] | 341
C-H: Oc1[c]ccc(C(F)(F)F)c1O + hydrogen atom, [H] | 479
C-H: Oc1c[c]cc(C(F)(F)F)c1O + hydrogen atom, [H] | 477
C-H: Oc1cc[c]c(C(F)(F)F)c1O + hydrogen atom, [H] | 479
O-H: [O]c1c(O)cccc1C(F)(F)F + hydrogen atom, [H] | 339

### Sc1c(Cl)cccc1Cc1ccccc1

C-S: sulfanyl radical, [SH] + Clc1[c]c(Cc2ccccc2)ccc1 | 376
C-Cl: Sc1[c]cccc1Cc1ccccc1 + chlorine atom, [Cl] | 405
C-C: Sc1[c]cccc1Cl + benzyl radical, [CH2]c1ccccc1 | 385
C-C: [CH2]c1cccc(Cl)c1S + phenyl radical, [c]1ccccc1 | 381
S-H: [S]c1c(Cl)cccc1Cc1ccccc1 + hydrogen atom, [H] | 346
C-H: Sc1c(Cl)[c]ccc1Cc1ccccc1 + hydrogen atom, [H] | 478
C-H: Sc1c(Cl)c[c]cc1Cc1ccccc1 + hydrogen atom, [H] | 474
C-H: Sc1c(Cc2ccccc2)[c]ccc1Cl + hydrogen atom, [H] | 474
C-H: Sc1c(Cl)cccc1[CH]c1ccccc1 + hydrogen atom, [H] | 351
C-H: Sc1c(Cl)cccc1Cc1[c]cccc1 + hydrogen atom, [H] | 472
C-H: Sc1c(Cl)cccc1Cc1c[c]ccc1 + hydrogen atom, [H] | 471
C-H: Sc1c(Cl)cccc1Cc1cc[c]cc1 + hydrogen atom, [H] | 473

### Brc1cnco1

C-Br: bromine atom, [Br] + [c]1cnco1 | 361
C-H: Brc1[c]nco1 + hydrogen atom, [H] | 504
C-H: Brc1cn[c]o1 + hydrogen atom, [H] | 499

### C#Cc1cnco1

C-C: [C]#C + [c]1cnco1 | 617
C-H: [C]#Cc1cnco1 + hydrogen atom, [H] | 536
C-H: C#Cc1[c]nco1 + hydrogen atom, [H] | 501
C-H: C#Cc1cn[c]o1 + hydrogen atom, [H] | 498

### C=CCc1cnco1

C-C: vinyl radical, [CH]=C + [CH2]c1cnco1 | 360
C-C: allyl radical, [CH2]C=C + [c]1cnco1 | 413
C-H: [CH]=CCc1cnco1 + hydrogen atom, [H] | 468
C-H: C=[C]Cc1cnco1 + hydrogen atom, [H] | 455
C-H: C=C[CH]c1cnco1 + hydrogen atom, [H] | 331
C-H: C=CCc1[c]nco1 + hydrogen atom, [H] | 498
C-H: C=CCc1cn[c]o1 + hydrogen atom, [H] | 496

### C=Cc1cnco1

C-C: vinyl radical, [CH]=C + [c]1cnco1 | 533
C-H: [CH]=Cc1cnco1 + hydrogen atom, [H] | 472
C-H: C=[C]c1cnco1 + hydrogen atom, [H] | 441
C-H: C=Cc1[c]nco1 + hydrogen atom, [H] | 498
C-H: C=Cc1cn[c]o1 + hydrogen atom, [H] | 497

### CC(=O)Nc1cnco1

C-C: methyl radical, [CH3] + O=[C]Nc1cnco1 | 377
C-N: acetyl radical, C[C]=O + [NH]c1cnco1 | 306
C-N: CC([NH])=O + [c]1cnco1 | 493
C-H: [CH2]C(=O)Nc1cnco1 + hydrogen atom, [H] | 409
N-H: CC(=O)[N]c1cnco1 + hydrogen atom, [H] | 367
C-H: CC(=O)Nc1[c]nco1 + hydrogen atom, [H] | 508
C-H: CC(=O)Nc1cn[c]o1 + hydrogen atom, [H] | 498

### CC(=O)c1cnco1

C-C: methyl radical, [CH3] + O=[C]c1cnco1 | 364
C-C: acetyl radical, C[C]=O + [c]1cnco1 | 446
C-H: [CH2]C(=O)c1cnco1 + hydrogen atom, [H] | 402
C-H: CC(=O)c1[c]nco1 + hydrogen atom, [H] | 500
C-H: CC(=O)c1cn[c]o1 + hydrogen atom, [H] | 498